Conformers (calculated, isolated molecules, atoms numbered as in the SMILES, hydrogens last, from a machine-learned potential, ±0.1 kcal/mol)

O=C(OC1CCCCCC1)[C@@H]1CCC[C@H]2C[C@H]21

conformer,shape,relative energy (kcal/mol)
1,O1-C2-O3-C4 1°; C2-O3-C4-C5 -152°; O1-C2-C11-C12 115°,0.00
2,O1-C2-O3-C4 -3°; C2-O3-C4-C5 -82°; O1-C2-C11-C12 105°,0.12
3,O1-C2-O3-C4 -1°; C2-O3-C4-C5 80°; O1-C2-C11-C12 103°,0.20
4,O1-C2-O3-C4 0°; C2-O3-C4-C5 -154°; O1-C2-C11-C12 108°,0.47
5,O1-C2-O3-C4 3°; C2-O3-C4-C5 78°; O1-C2-C11-C12 18°,0.69

C#CNC(=O)n1nnc(O)c1F

conformer,shape,relative energy (kcal/mol)
1,C2-N3-C4-O5 0°; N3-C4-N6-N7 0°; N8-C9-O10-H15 0°,0.00
2,C2-N3-C4-O5 0°; N3-C4-N6-N7 0°; N8-C9-O10-H15 -179°,2.21
3,C2-N3-C4-O5 0°; N3-C4-N6-N7 180°; N8-C9-O10-H15 0°,6.08
4,C2-N3-C4-O5 161°; N3-C4-N6-N7 -37°; N8-C9-O10-H15 0°,6.25

C=C[C@@H](N/C=C/OC(C)=O)B(O)O

conformer,shape,relative energy (kcal/mol)
1,C1-C2-C3-N4 -3°; C2-C3-N4-C5 -74°; C3-N4-C5-C6 -8°; C5-C6-O7-C8 180°; C6-O7-C8-C9 178°,0.00
2,C1-C2-C3-N4 142°; C2-C3-N4-C5 62°; C3-N4-C5-C6 13°; C5-C6-O7-C8 154°; C6-O7-C8-C9 177°,1.56
3,C1-C2-C3-N4 135°; C2-C3-N4-C5 -64°; C3-N4-C5-C6 135°; C5-C6-O7-C8 177°; C6-O7-C8-C9 -179°,1.81
4,C1-C2-C3-N4 139°; C2-C3-N4-C5 -166°; C3-N4-C5-C6 17°; C5-C6-O7-C8 100°; C6-O7-C8-C9 176°; hydrogen bond O12-H···O10 2.23 Å,3.88
5,C1-C2-C3-N4 127°; C2-C3-N4-C5 172°; C3-N4-C5-C6 17°; C5-C6-O7-C8 136°; C6-O7-C8-C9 178°,5.39

C=C[C@@H](N/C=C\OC(C)=O)B(O)O

conformer,shape,relative energy (kcal/mol)
1,C1-C2-C3-N4 136°; C2-C3-N4-C5 -72°; C3-N4-C5-C6 -151°; C5-C6-O7-C8 178°; C6-O7-C8-C9 178°,0.00
2,C1-C2-C3-N4 121°; C2-C3-N4-C5 61°; C3-N4-C5-C6 20°; C5-C6-O7-C8 178°; C6-O7-C8-C9 175°,1.32
3,C1-C2-C3-N4 140°; C2-C3-N4-C5 -160°; C3-N4-C5-C6 -141°; C5-C6-O7-C8 -179°; C6-O7-C8-C9 -178°,3.70
4,C1-C2-C3-N4 129°; C2-C3-N4-C5 -54°; C3-N4-C5-C6 153°; C5-C6-O7-C8 -177°; C6-O7-C8-C9 -178°,4.95